## Heats of reaction (calculated, gas phase, 298.15 K, ±4 kJ/mol)

reaction: heat of reaction (kJ/mol)
N#CC1(S)CC(F)(CCO)C(OC(F)(F)F)(C(F)(F)F)C1 → C=CC1(F)CC(S)(C#N)CC1(OC(F)(F)F)C(F)(F)F + O (water): 43.6
N#CC1(S)CC(F)(CCO)C(OC(F)(F)F)(C(F)(F)F)C1 → N#CC1(S)CC(F)(CC=O)C(OC(F)(F)F)(C(F)(F)F)C1 + [H][H] (hydrogen): 87.7
N#CC1(S)CC(F)(CCO)C(OC(F)(F)F)(C(F)(F)F)C1 + O (water) → NC(=O)C1(S)CC(F)(CCO)C(OC(F)(F)F)(C(F)(F)F)C1: -86.8
N#CC1(S)CC(F)(CCO)C(OC(F)(F)F)(C(F)(F)F)C1 + ClCl (chlorine) → N#CC1(S)CC(F)(CCO)C(OC(F)(F)F)(C(F)(F)F)C1Cl + Cl (hydrogen chloride): -81.2
N#CC1(S)CC(F)(CCO)C(OC(F)(F)F)(C(F)(F)F)C1 + ClCl (chlorine) → N#CC1(S)CC(OC(F)(F)F)(C(F)(F)F)C(F)(CCO)C1Cl + Cl (hydrogen chloride): -90.2
N#CC1(S)CC(F)(CCO)C(OC(F)(F)F)(C(F)(F)F)C1 + C (methane) → CC1(OC(F)(F)F)CC(S)(C#N)CC1(F)CCO + FC(F)F (fluoroform): -12.8
N#CC1(S)CC(F)(CCO)C(OC(F)(F)F)(C(F)(F)F)C1 + C (methane) → CCC1(F)CC(S)(C#N)CC1(OC(F)(F)F)C(F)(F)F + CO (methanol): 30.0
N#CC12CCCC1(O)NCC2 + C (methane) → C#N (hydrogen cyanide) + CC12CCCC1(O)NCC2: 37.7
N#CC12CCCC1(O)NCC2 → N#CC12CCC=C1NCC2 + O (water): 71.5
N#CC12CCCC1(O)NCC2 + ClCl (chlorine) → N#CC12CCCC1(O)NC(Cl)C2 + Cl (hydrogen chloride): -143.0
N#CC12CCCC1(O)NCC2 + O (water) → NC(=O)C12CCCC1(O)NCC2: -75.0
N#CC12CCCC1(O)NCC2 + ClCl (chlorine) → N#CC12CCNC1(O)CCC2Cl + Cl (hydrogen chloride): -119.3